## Computed enthalpies of homolysis (isolated molecules, 298.15 K, ±0.5 kcal/mol)

### COCC(=O)C=CCc1ccccc1

bond: radicals formed; enthalpy of homolysis (kcal/mol)
C-O: [CH3] + [O]CC(=O)C=CCc1ccccc1; 82.9
C-O: C[O] + [CH2]C(=O)C=CCc1ccccc1; 77.5
C-C: [CH2]OC + O=[C]C=CCc1ccccc1; 78.1
C-C: COC[C]=O + [CH]=CCc1ccccc1; 97.0
C-C: [CH]=CC(=O)COC + [CH2]c1ccccc1; 90.0
C-C: [CH2]C=CC(=O)COC + [c]1ccccc1; 84.9
C-H: [CH2]OCC(=O)C=CCc1ccccc1 + [H]; 96.4
C-H: CO[CH]C(=O)C=CCc1ccccc1 + [H]; 84.2
C-H: COCC(=O)[C]=CCc1ccccc1 + [H]; 109.4
C-H: COCC(=O)C=[C]Cc1ccccc1 + [H]; 108.2
C-H: COCC(=O)C=C[CH]c1ccccc1 + [H]; 78.9
C-H: COCC(=O)C=CCc1[c]cccc1 + [H]; 112.7
C-H: COCC(=O)C=CCc1c[c]ccc1 + [H]; 112.6
C-H: COCC(=O)C=CCc1cc[c]cc1 + [H]; 113.0

### C#CCOC(=O)O

C-C: [C]#C + [CH2]OC(=O)O; 121.2
C-O: C#C[CH2] + [O]C(=O)O; 74.7
C-O: C#CC[O] + O=[C]O; 101.3
C-O: C#CCO[C]=O + [OH]; 111.8
C-H: [C]#CCOC(=O)O + [H]; 133.7
C-H: C#C[CH]OC(=O)O + [H]; 88.0
O-H: C#CCOC([O])=O + [H]; 110.6

### C=Cc1ccnc(-c2ccc(OC)cc2)n1

C-C: [CH]=C + COc1ccc(-c2n[c]ccn2)cc1; 111.6
C-C: C=Cc1ccn[c]n1 + COc1cc[c]cc1; 119.0
C-O: C=Cc1ccnc(-c2cc[c]cc2)n1 + C[O]; 102.5
C-O: C=Cc1ccnc(-c2ccc([O])cc2)n1 + [CH3]; 63.8
C-H: [CH]=Cc1ccnc(-c2ccc(OC)cc2)n1 + [H]; 111.6
C-H: C=[C]c1ccnc(-c2ccc(OC)cc2)n1 + [H]; 106.9
C-H: C=Cc1[c]cnc(-c2ccc(OC)cc2)n1 + [H]; 114.6
C-H: C=Cc1c[c]nc(-c2ccc(OC)cc2)n1 + [H]; 106.0
C-H: C=Cc1ccnc(-c2[c]cc(OC)cc2)n1 + [H]; 113.5
C-H: C=Cc1ccnc(-c2c[c]c(OC)cc2)n1 + [H]; 112.5
C-H: [CH2]Oc1ccc(-c2nccc(C=C)n2)cc1 + [H]; 97.7

### C=Cc1ccc2cc(Cl)oc2c1

C-C: [CH]=C + Clc1cc2cc[c]cc2o1; 116.4
C-Cl: C=Cc1ccc2c[c]oc2c1 + [Cl]; 101.3
C-H: [CH]=Cc1ccc2cc(Cl)oc2c1 + [H]; 110.9
C-H: C=[C]c1ccc2cc(Cl)oc2c1 + [H]; 102.7
C-H: C=Cc1[c]cc2cc(Cl)oc2c1 + [H]; 112.7
C-H: C=Cc1c[c]c2cc(Cl)oc2c1 + [H]; 113.6
C-H: C=Cc1ccc2[c]c(Cl)oc2c1 + [H]; 121.4
C-H: C=Cc1[c]c2oc(Cl)cc2cc1 + [H]; 115.0

### C=Cc1ccc(C2CCC2)o1

C-C: [CH]=C + [c]1ccc(C2CCC2)o1; 126.3
C-C: C=Cc1cc[c]o1 + [CH]1CCC1; 114.0
C-H: [CH]=Cc1ccc(C2CCC2)o1 + [H]; 112.8
C-H: C=[C]c1ccc(C2CCC2)o1 + [H]; 104.2
C-H: C=Cc1[c]cc(C2CCC2)o1 + [H]; 119.7
C-H: C=Cc1c[c]c(C2CCC2)o1 + [H]; 119.8
C-H: C=Cc1ccc([C]2CCC2)o1 + [H]; 83.6
C-H: C=Cc1ccc(C2[CH]CC2)o1 + [H]; 101.1
C-H: C=Cc1ccc(C2C[CH]C2)o1 + [H]; 100.4

### C#CC1CCC(=O)C(C2CC2)C1

C-C: [C]#C + O=C1CC[CH]CC1C1CC1; 124.6
C-C: C#CC1C[CH]C(=O)CC1 + [CH]1CC1; 90.5
C-H: [C]#CC1CCC(=O)C(C2CC2)C1 + [H]; 133.0
C-H: C#C[C]1CCC(=O)C(C2CC2)C1 + [H]; 87.8
C-H: C#CC1[CH]CC(=O)C(C2CC2)C1 + [H]; 100.0
C-H: C#CC1C[CH]C(=O)C(C2CC2)C1 + [H]; 92.9
C-H: C#CC1CCC(=O)[C](C2CC2)C1 + [H]; 85.9
C-H: C#CC1CCC(=O)C([C]2CC2)C1 + [H]; 106.4
C-H: C#CC1CCC(=O)C(C2[CH]C2)C1 + [H]; 109.2
C-H: C#CC1[CH]C(C2CC2)C(=O)CC1 + [H]; 100.3